**Computed tautomers (gas phase, 298.15 K, ±0.016 to 0.04 eV)**

tautomer A	tautomer B	ΔH (A to B) (eV)	ΔG (A to B) (eV)	B at equilibrium (%)
NC(O)=C1C=CC(=S)N=C1	NC(=O)c1ccc(S)nc1	-1.414	-1.403	>99
NC(=O)c1ccc(=S)[nH]c1	NC(=O)c1ccc(S)nc1	-0.040	-0.054	89
N=C(O)C1C=CC(=S)N=C1	NC(=O)c1ccc(S)nc1	-1.787	-1.798	>99
N=C(O)c1ccc(=S)[nH]c1	NC(=O)c1ccc(S)nc1	-0.526	-0.555	>99
CSCN=C(O)OCOC(C)=O	CSCNC(=O)OCOC(C)=O	-0.836	-0.836	>99
C=C(O)OCOC(O)=NCSC	CSCNC(=O)OCOC(C)=O	-1.899	-1.934	>99
C=C(O)OCOC(=O)NCSC	CSCNC(=O)OCOC(C)=O	-1.166	-1.194	>99
C=C1C=Cc2ccc(C(C)=O)cc2N1	CC(=O)c1ccc2ccc(C)nc2c1	-0.653	-0.677	>99
C=C1C=Cc2ccc(C(=C)O)cc2N1	CC(=O)c1ccc2ccc(C)nc2c1	-1.196	-1.235	>99
C=C(O)c1ccc2ccc(C)nc2c1	CC(=O)c1ccc2ccc(C)nc2c1	-0.549	-0.567	>99
N#Cc1ncc(F)[nH]1	N#Cc1nc(F)c[nH]1	-0.184	-0.180	>99
O=[N+]([O-])OOC(O)=CC(F)(F)F	O=C(CC(F)(F)F)OO[N+](=O)[O-]	-0.943	-0.947	>99
CC(C)=C1C=Cc2ccc(S(C)(=O)=O)cc2N1	CC(C)c1ccc2ccc(S(C)(=O)=O)cc2n1	-0.591	-0.552	>99
Nc1[nH]c(=O)ncc1-c1ccc([N+](=O)[O-])cc1	Nc1nc(=O)[nH]cc1-c1ccc([N+](=O)[O-])cc1	-0.284	-0.282	>99
N=c1[nH]c(O)ncc1-c1ccc([N+](=O)[O-])cc1	Nc1nc(=O)[nH]cc1-c1ccc([N+](=O)[O-])cc1	-0.478	-0.489	>99
Nc1nc(O)ncc1-c1ccc([N+](=O)[O-])cc1	Nc1nc(=O)[nH]cc1-c1ccc([N+](=O)[O-])cc1	0.063	0.052	12
N=c1[nH]c(=O)[nH]cc1-c1ccc([N+](=O)[O-])cc1	Nc1nc(=O)[nH]cc1-c1ccc([N+](=O)[O-])cc1	-0.041	-0.041	83
C#CCC(O)=Nc1cccc(C#N)c1	C#CCC(=O)Nc1cccc(C#N)c1	-0.565	-0.581	>99
C#CC=C(O)Nc1cccc(C#N)c1	C#CCC(=O)Nc1cccc(C#N)c1	-0.746	-0.749	>99
OC(=Nc1cnc[nH]1)N(C1CCCOC1)C(F)(F)F	O=C(Nc1c[nH]cn1)N(C1CCCOC1)C(F)(F)F	-0.733	-0.734	>99
O=C(Nc1cnc[nH]1)N(C1CCCOC1)C(F)(F)F	O=C(Nc1c[nH]cn1)N(C1CCCOC1)C(F)(F)F	-0.139	-0.135	>99
OC(=Nc1c[nH]cn1)N(C1CCCOC1)C(F)(F)F	O=C(Nc1c[nH]cn1)N(C1CCCOC1)C(F)(F)F	-0.380	-0.405	>99
CC(C)(C)C1C=C(O)N(C2CC2)C1	CC(C)(C)C1CC(=O)N(C2CC2)C1	-1.100	-1.123	>99
OCC(O)=CC(F)F	OC=C(O)CC(F)F	-0.157	-0.138	>99
O=C(CO)CC(F)F	OC=C(O)CC(F)F	0.324	0.342	<1
O=CC(O)CC(F)F	OC=C(O)CC(F)F	0.225	0.234	<1
COC1C=C(O)N(F)CC1	COC1CCN(F)C(=O)C1	-0.654	-0.646	>99